**Conformers (computed, isolated molecules, atoms numbered as in the SMILES, hydrogens last, from a machine-learned potential, ±0.4 kJ/mol)**

CC(O)(O)COc1ccccc1:

conformer: shape, ΔE (kJ/mol)
- 1: C1-C2-O3-H16 169°; C1-C2-O4-H17 -170°; C1-C2-C5-O6 -180°; C2-C5-O6-C7 -179°; C5-O6-C7-C8 -1°, 0.0
- 2: C1-C2-O3-H16 168°; C1-C2-O4-H17 69°; C1-C2-C5-O6 -169°; C2-C5-O6-C7 179°; C5-O6-C7-C8 179°, 1.3
- 3: C1-C2-O3-H16 166°; C1-C2-O4-H17 72°; C1-C2-C5-O6 -164°; C2-C5-O6-C7 -109°; C5-O6-C7-C8 -155°, 3.3
- 4: C1-C2-O3-H16 170°; C1-C2-O4-H17 161°; C1-C2-C5-O6 -173°; C2-C5-O6-C7 -108°; C5-O6-C7-C8 24°, 8.4

NCc1cccc(OC[N+](=O)[O-])c1:

- 1: H14-N1-C2-C3 -173°; N1-C2-C3-C4 -158°; C6-C7-O8-C9 -174°; C7-O8-C9-N10 -78°; O8-C9-N10-O11 174°, 0.0
- 2: H14-N1-C2-C3 69°; N1-C2-C3-C4 -138°; C6-C7-O8-C9 175°; C7-O8-C9-N10 78°; O8-C9-N10-O11 -174°, 0.5
- 3: H14-N1-C2-C3 65°; N1-C2-C3-C4 42°; C6-C7-O8-C9 7°; C7-O8-C9-N10 -78°; O8-C9-N10-O11 -10°, 2.9
- 4: H14-N1-C2-C3 58°; N1-C2-C3-C4 86°; C6-C7-O8-C9 8°; C7-O8-C9-N10 -78°; O8-C9-N10-O11 -10°, 3.2
- 5: H14-N1-C2-C3 57°; N1-C2-C3-C4 -92°; C6-C7-O8-C9 7°; C7-O8-C9-N10 -78°; O8-C9-N10-O11 171°, 3.8

CS(=O)(=O)[C@H]1CCN[C@@H]2[C@H]1CC2(C(F)(F)F)C(F)(F)F:

- 1: C1-S2-C5-C6 176°; C11-C12-C13-F14 -148°; C11-C12-C17-F18 -60°, 0.0
- 2: C1-S2-C5-C6 65°; C11-C12-C13-F14 -27°; C11-C12-C17-F18 60°, 0.5
- 3: C1-S2-C5-C6 -58°; C11-C12-C13-F14 93°; C11-C12-C17-F18 60°, 3.7
- 4: C1-S2-C5-C6 176°; C11-C12-C13-F14 -58°; C11-C12-C17-F18 82°, 9.5
- 5: C1-S2-C5-C6 66°; C11-C12-C13-F14 -180°; C11-C12-C17-F18 -37°, 10.0

FC(F)[C@H]1C[C@H]2CC[C@@H]2N1:

- 1: F1-C2-C4-C5 179°, 0.0
- 2: F1-C2-C4-C5 51°, 3.1
- 3: F1-C2-C4-C5 174°, 8.4

FC(F)[C@H]1C[C@@H]2CC[C@@H]2N1:

- 1: F1-C2-C4-C5 64°, 0.0
- 2: F1-C2-C4-C5 58°, 4.4
- 3: F1-C2-C4-C5 -67°, 10.1
- 4: F1-C2-C4-C5 65°, 16.3

C1C[C@H](SCc2nnsn2)CCSCN1:

- 1: C2-C3-S4-C5 149°; C3-S4-C5-C6 66°; S4-C5-C6-N7 74°, 0.0
- 2: C2-C3-S4-C5 99°; C3-S4-C5-C6 -53°; S4-C5-C6-N7 -81°, 0.6
- 3: C2-C3-S4-C5 83°; C3-S4-C5-C6 -71°; S4-C5-C6-N7 104°, 2.5
- 4: C2-C3-S4-C5 -84°; C3-S4-C5-C6 65°; S4-C5-C6-N7 -105°, 6.7
- 5: C2-C3-S4-C5 163°; C3-S4-C5-C6 174°; S4-C5-C6-N7 -91°, 7.8